Enthalpies of isomers of C15H26BrN3O4S, computed (gas phase, 298.15 K, ±0.3 kcal/mol)

isomer: relative enthalpy (kcal/mol)
C[C@]1(C(=O)N[C@]2(Br)CCNC2)CC[C@H]2CC[C@H](S(C)(=O)=O)N[C@@]21O: 0.0
C[C@]1(C(=O)N[C@]2(Br)CCNC2)CC[C@@H]2CC[C@@H](S(C)(=O)=O)N[C@@]21O: 0.3
C[C@]1(C(=O)N[C@]2(Br)CCNC2)CC[C@@H]2CC[C@H](S(C)(=O)=O)N[C@]21O: 3.1
C[C@]1(C(=O)N[C@]2(Br)CCNC2)CC[C@@H]2CC[C@H](S(C)(=O)=O)N[C@@]21O: 3.7